Acidities (calculated, gas phase, 298.15 K, machine-learned potential, ±2 kJ/mol):

N#Cc1ccc(-c2cccc(CS)c2)cc1

ion formed	atom	deprotonation enthalpy (kJ/mol)
N#Cc1ccc(-c2cccc(C[S-])c2)cc1	S	1434.7

OCCc1nnc[nH]1

ion formed	atom	deprotonation enthalpy (kJ/mol)
OCCc1nnc[n-]1	N	1388.7

CCC1CC(CC)C(=O)O1

ion formed	atom	deprotonation enthalpy (kJ/mol)
CC[C-]1CC(CC)OC1=O	C	1542.0

COC(=S)CC=O

ion formed	atom	deprotonation enthalpy (kJ/mol)
COC(=S)[CH-]C=O	C	1380.5

NCc1cccc(S(=O)(=O)NC[N+](=O)[O-])c1

ion formed	atom	deprotonation enthalpy (kJ/mol)
NCc1cccc(S(=O)(=O)[N-]C[N+](=O)[O-])c1	N	1370.8
NCc1cccc(S(=O)(=O)N[CH-][N+](=O)[O-])c1	C	1392.7
[NH-]Cc1cccc(S(=O)(=O)NC[N+](=O)[O-])c1	N	1576.9

CN(CCc1ccccc1)C(=O)CCl

ion formed	atom	deprotonation enthalpy (kJ/mol)
CN(CCc1ccccc1)C(=O)[CH-]Cl	C	1524.2